# Bonds broken and formed (calculated, isolated molecules, 298.15 K, bond dissociation enthalpies in kJ/mol, machine-learned potential, ±1.9 kJ/mol)

COCN=CCO + methane, C → methanol, CO + CC=NCOC
Broken: O-C in COCN=CCO 357, C-H in methane, C 438
Formed: O-C in methanol, CO 384, C-H in CC=NCOC 381
ΔH = 795 - 765 = 30 kJ/mol